Calculated positions (Å), a relaxed molecule. Atoms in the order of the SMILES, hydrogens last

## C=C[C@@H](C#N)O/C=C/C(=C)C

atom x y z
C1 1.995 3.764 0.746
C2 2.060 2.438 0.796
C3 0.906 1.510 0.549
C4 -0.321 2.238 0.172
N5 -1.273 2.831 -0.108
O6 1.302 0.611 -0.470
C7 0.543 -0.511 -0.639
C8 -0.586 -0.839 0.002
C9 -1.309 -2.083 -0.254
C10 -2.439 -2.346 0.416
C11 -0.765 -3.040 -1.274
H12 2.869 4.362 0.952
H13 1.077 4.280 0.503
H14 2.984 1.927 1.033
H15 0.688 0.943 1.460
H16 0.987 -1.136 -1.398
H17 -1.026 -0.177 0.737
H18 -2.992 -3.258 0.244
H19 -2.832 -1.652 1.147
H20 -0.714 -2.575 -2.259
H21 -1.398 -3.921 -1.344
H22 0.243 -3.363 -1.011

Bonds of each atom but hydrogen, with their lengths:
C1: C2 1.329, H12 1.079, H13 1.081
C2: C1 1.329, C3 1.501, H14 1.082
C3: C2 1.501, C4 1.476, O6 1.415, H15 1.095
C4: C3 1.476, N5 1.156
N5: C4 1.156
O6: C3 1.415, C7 1.365
C7: O6 1.365, C8 1.339, H16 1.079
C8: C7 1.339, C9 1.461, H17 1.083
C9: C8 1.461, C10 1.340, C11 1.501
C10: C9 1.340, H18 1.080, H19 1.082
C11: C9 1.501, H20 1.090, H21 1.087, H22 1.091

Angles: C1–C2–C3 125°, C2–C3–C4 112°, C2–C3–O6 107°, C4–C3–O6 111°, C3–C4–N5 179°, C3–O6–C7 117°, O6–C7–C8 128°, C7–C8–C9 123°, C8–C9–C10 120°, C8–C9–C11 119°, C10–C9–C11 121°

C3 [C@@H]: H15, C4, O6 clockwise seen from C2
C7=C8 E: O6 and C9 on opposite sides